Computed bonds broken and formed (isolated molecules, 298.15 K, bond dissociation enthalpies in kJ/mol, machine-learned potential, ±2 kJ/mol)

Cc1ccc(C2C3CC32)cc1 + chloromethane, CCl → CC1C2CC12 + Cc1ccc(Cl)cc1; broken C-C in Cc1ccc(C2C3CC32)cc1 435.0, C-Cl in chloromethane, CCl 349.7; formed C-C in CC1C2CC12 380.8, C-Cl in Cc1ccc(Cl)cc1 406.8; ΔH 784.7 - 787.6 = -2.9 kJ/mol